Bond lengths and angles, calculated (isolated molecules, atoms numbered as in the SMILES, hydrogens last)

CN(CC1CC1)C(=O)Cc1ccco1:

bond: length (Å)
- C1-N2: 1.452
- N2-C3: 1.453
- C3-C4: 1.507
- C4-C5: 1.501
- C5-C6: 1.504
- N2-C7: 1.361
- C7=O8: 1.222
- C7-C9: 1.526
- C9-C10: 1.490
- C10:C11: 1.358
- C11:C12: 1.432
- C12:C13: 1.354
- C13:O14: 1.361
- C6-C4: 1.502
- O14:C10: 1.364

angle: value (degrees)
- C1-N2-C3: 116.6
- C1-N2-C7: 117.6
- C3-N2-C7: 124.3
- N2-C3-C4: 113.7
- C3-C4-C5: 117.9
- C3-C4-C6: 119.7
- C5-C4-C6: 60.1
- C4-C5-C6: 60.0
- C5-C6-C4: 59.9
- N2-C7-O8: 122.3
- N2-C7-C9: 118.1
- O8-C7-C9: 119.6
- C7-C9-C10: 112.0
- C9-C10-C11: 132.9

CC(C)[C@H]1CC[C@]2(C(F)F)CSCC[C@@H]2C1:

bond: length (Å)
- C1-C2: 1.526
- C2-C3: 1.525
- C2-C4: 1.537
- C4-C5: 1.526
- C5-C6: 1.525
- C6-C7: 1.538
- C7-C8: 1.521
- C8-F9: 1.364
- C8-F10: 1.363
- C7-C11: 1.547
- C11-S12: 1.802
- S12-C13: 1.822
- C13-C14: 1.530
- C14-C15: 1.531
- C15-C16: 1.533
- C16-C4: 1.526
- C15-C7: 1.553

angle: value (degrees)
- C1-C2-C3: 110.0
- C1-C2-C4: 113.5
- C3-C2-C4: 111.6
- C2-C4-C5: 114.4
- C2-C4-C16: 111.9
- C5-C4-C16: 108.3
- C4-C5-C6: 110.0
- C5-C6-C7: 115.2
- C6-C7-C8: 112.0
- C6-C7-C11: 107.4
- C6-C7-C15: 112.3
- C8-C7-C11: 105.8
- C8-C7-C15: 108.7
- C11-C7-C15: 110.5